# Computed conformers of O[C@@H]1CCC[C@H]1F (gas phase, atoms numbered as in the SMILES, hydrogens last, ±0.004 eV)

conformer,shape,energy above the lowest (eV)
1,H8-O1-C2-C3 -57°,0.000
2,H8-O1-C2-C3 -179°,0.029
3,H8-O1-C2-C3 38°,0.070
4,H8-O1-C2-C3 55°,0.135

16
O[C@@H]1CCC[C@H]1F conformer 1, 0.000 eV
O -0.6301 0.0150 1.8486
C -0.0531 -0.7924 0.8293
C 1.2058 -0.1660 0.2464
C 0.6899 1.0019 -0.6150
C -0.7787 0.6497 -0.9508
C -1.0272 -0.7160 -0.3331
F -0.6655 -1.7100 -1.2443
H 0.0307 0.1531 2.5292
H 0.0863 -1.8192 1.1717
H 1.9038 0.1467 1.0235
H 1.7082 -0.9093 -0.3724
H 0.7323 1.9364 -0.0602
H 1.2945 1.1280 -1.5098
H -0.9777 0.6102 -2.0195
H -1.4615 1.3706 -0.5063
H -2.0575 -0.8990 -0.0372

16
O[C@@H]1CCC[C@H]1F conformer 2, 0.029 eV
O 1.1557 -0.0016 -2.0299
C 0.7238 0.3005 -0.7203
C 0.9012 -0.9068 0.1929
C -0.2266 -0.7956 1.2515
C -1.0214 0.4711 0.8833
C -0.7545 0.6075 -0.5988
F -1.0489 1.8721 -1.0926
H 1.0470 0.7867 -2.5667
H 1.2693 1.1668 -0.3288
H 0.7883 -1.8044 -0.4135
H 1.8945 -0.9325 0.6328
H -0.8711 -1.6715 1.2063
H 0.1625 -0.7394 2.2648
H -2.0793 0.4074 1.1246
H -0.6115 1.3492 1.3840
H -1.3290 -0.1094 -1.1896

16
O[C@@H]1CCC[C@H]1F conformer 3, 0.070 eV
O -1.5729 -1.6058 -0.4294
C -0.7591 -0.7971 0.4027
C -1.0003 0.7131 0.2186
C 0.3924 1.3456 0.1428
C 1.2151 0.2587 -0.5497
C 0.7433 -1.0018 0.1428
F 1.3880 -1.0805 1.3810
H -1.6548 -1.1775 -1.2834
H -0.9646 -1.1214 1.4205
H -1.5203 0.8637 -0.7317
H -1.6302 1.1339 0.9985
H 0.3960 2.2951 -0.3883
H 0.7872 1.5186 1.1435
H 2.2927 0.3847 -0.4748
H 0.9482 0.2029 -1.6083
H 0.9394 -1.9323 -0.3848

16
O[C@@H]1CCC[C@H]1F conformer 4, 0.135 eV
O 1.7045 -0.1457 -1.5472
C 0.9759 0.4226 -0.4722
C 0.8793 -0.4820 0.7727
C -0.6019 -0.8638 0.8859
C -1.3086 0.3915 0.3802
C -0.4795 0.7493 -0.8378
F -0.6296 2.0774 -1.2009
H 1.3219 -1.0008 -1.7553
H 1.4893 1.3558 -0.2520
H 1.5525 -1.3329 0.6857
H 1.1778 0.0799 1.6576
H -0.8321 -1.7081 0.2316
H -0.8964 -1.1460 1.8941
H -2.3628 0.2547 0.1504
H -1.2158 1.1973 1.1110
H -0.7745 0.1508 -1.7036